Bond dissociation enthalpy by substituent, computed (isolated molecules, 298.15 K, ±0.5 kcal/mol):

substituent,molecule,product,bond dissociation enthalpy (kcal/mol)
hydroxymethyl,O=C(OCO)C(O)CO,O=C(O[CH]O)C(O)CO + [H],97.9
acetoxy,CC(=O)OC(O)C(=O)OCO,CC(=O)OC(O)C(=O)O[CH]O + [H],98.5
ethyl,CCC(O)C(=O)OCO,CCC(O)C(=O)O[CH]O + [H],98.6
isopropyl,CC(C)C(O)C(=O)OCO,CC(C)C(O)C(=O)O[CH]O + [H],98.6
aminomethyl,NCC(O)C(=O)OCO,NCC(O)C(=O)O[CH]O + [H],98.7
chloro,O=C(OCO)C(O)Cl,O=C(O[CH]O)C(O)Cl + [H],98.9
methylsulfonyl,CS(=O)(=O)C(O)C(=O)OCO,CS(=O)(=O)C(O)C(=O)O[CH]O + [H],99.4
nitro,O=C(OCO)C(O)[N+](=O)[O-],O=C(O[CH]O)C(O)[N+](=O)[O-] + [H],100.5